# Computed reaction thermochemistry (isolated molecules, 298.15 K, ±0.03 eV)

| reaction | type | ΔH (eV) |
| --- | --- | --- |
| C=CC(CC#N)OCC=CC(F)(F)F + Cl ⇌ C=CC(CC#N)OCCC(Cl)C(F)(F)F | addition of hydrogen chloride to the C=C bond | -0.625 |
| C=CC(CC#N)OCC=CC(F)(F)F + ClCl ⇌ C=CC(OCC=CC(F)(F)F)C(Cl)C#N + Cl | chlorination of a saturated carbon | -0.962 |
| C=CC(CC#N)OCC=CC(F)(F)F + Br ⇌ C=CC(CC#N)OCCC(Br)C(F)(F)F | addition of hydrogen bromide to the C=C bond | -0.711 |
| C=CC(CC#N)OCC=CC(F)(F)F + C ⇌ C=CCOCC=CC(F)(F)F + CCC#N | exchange of groups with methane | 0.242 |
| C=CC(CC#N)OCC=CNC(C)=O + O ⇌ CC(=O)NC=CCOC(CC#N)CCO | addition of water to the C=C bond | -0.253 |
| C=CC(CC#N)OCC=CNC(C)=O + O ⇌ C=CC(CC#N)OCC(O)CNC(C)=O | addition of water to the C=C bond | -0.553 |
| C=CC(CC#N)OCC=CNC(C)=O + [H][H] ⇌ C=CC(CC#N)OCCCNC(C)=O | hydrogenation of the C=C bond | -1.033 |
| C=CC(CC#N)OCC=CNC(C)=O + Br ⇌ CC(=O)NC=CCOC(CC#N)C(C)Br | addition of hydrogen bromide to the C=C bond | -0.790 |